Reaction thermochemistry (calculated, gas phase, 298.15 K, ±2 kJ/mol)

| reaction | type | reaction enthalpy (kJ/mol) | Gibbs energy of reaction (kJ/mol) |
| --- | --- | --- | --- |
| NC(S)C(=O)OCCl + water, O = NC(S)C(=O)OCO + hydrogen chloride, Cl | exchange of chlorine for hydroxyl | -11 | -7 |
| NC(S)C(=O)OCCl + methane, C = CC(=O)OCCl + NCS | exchange of groups with methane | 17 | 3 |
| NC(S)C(=O)OCCl + chlorine, ClCl = NC(S)(Cl)C(=O)OCCl + hydrogen chloride, Cl | chlorination of a saturated carbon | -115 | -111 |
| NC(S)C(=O)OCCl + water, O = NC(S)C(=O)O + OCCl | hydrolysis of the C(=O)-O bond | 3 | -3 |
| NC(S)C(=O)OCCl + methane, C = CC(N)S + O=COCCl | exchange of groups with methane | 37 | 26 |
| NC(S)C(=O)OCCl + chlorine, ClCl = NC(S)C(=O)OC(Cl)Cl + hydrogen chloride, Cl | chlorination of a saturated carbon | -103 | -101 |